## Electron affinities of radicals (calculated, gas phase, 298.15 K, ±0.4 kcal/mol)

| radical | anion | electron affinity (kcal/mol) |
| --- | --- | --- |
| [NH]C(=S)NCO | [NH-]C(=S)NCO | 70.1 |
| NC(=S)[N]CO | NC(=S)[N-]CO | 72.9 |
| NC(=S)NC[O] | NC(=S)NC[O-] | 74.6 |
| [NH]C(=S)N[N+](=O)[O-] | [NH-]C(=S)N[N+](=O)[O-] | 78.6 |
| [NH]C(=S)N[SiH3] | [NH-]C(=S)N[SiH3] | 70.9 |
| NC(=S)[N][SiH3] | NC(=S)[N-][SiH3] | 69.2 |
| [NH]C(N)=S | [NH-]C(N)=S | 63.6 |
| NC[N]C(=S)NC(=O)O | NC[N-]C(=S)NC(=O)O | 89.2 |
| NCNC(=S)[N]C(=O)O | NCNC(=S)[N-]C(=O)O | 73.3 |
| NCNC(=S)NC([O])=O | NCNC(=S)NC(=O)[O-] | 95.4 |
| [NH]NC(N)=S | [NH-]NC(N)=S | 33.6 |
| N[N]C(N)=S | N[N-]C(N)=S | 48.5 |
| [NH]C(=S)NN | [NH-]C(=S)NN | 67.9 |
| O=C[N]C(=S)NC=O | O=C[N-]C(=S)NC=O | 87.2 |
| O=[N+]([O-])NC(=S)[N]CF | O=[N+]([O-])NC(=S)[N-]CF | 86.0 |